# Reaction enthalpies from bond strengths (computed, gas phase, 298.15 K, bond dissociation enthalpies in kcal/mol, ±0.6 kcal/mol)

C=CC(C#CC)OC(=O)Cc1ccco1 + ClCl (chlorine) -> Cl (hydrogen chloride) + C=CC(C#CC)OC(=O)Cc1cc(Cl)co1
Broken: H-C in C=CC(C#CC)OC(=O)Cc1ccco1 119.8, Cl-Cl in ClCl (chlorine) 57.8
Formed: H-Cl in Cl (hydrogen chloride) 103.0, C-Cl in C=CC(C#CC)OC(=O)Cc1cc(Cl)co1 101.1
ΔH = 177.6 - 204.1 = -26.5 kcal/mol